Calculated enthalpies of isomers (gas phase, 298.15 K)

C9H13N3O2 (±3 kJ/mol)

isomer,relative enthalpy (kJ/mol)
COc1ccc(NN)cc1NC(C)=O,0.0
COC(=O)CC(C)(C)c1ccnnn1,66.2

C8H15NO2S (±0.9 kJ/mol)

isomer,relative enthalpy (kJ/mol)
COC(=O)[C@@H]1CCS[C@H](CN)C1,0.0
COC(=O)[C@@H]1CCS[C@@H](CN)C1,6.1

C12H22BN6O2PS (±1.4 kJ/mol)

isomer,relative enthalpy (kJ/mol)
CP(C)[C@@H]1CCC[C@@H]([C@@H](C#N)Nc2nnns2)NC[C@@H]1B(O)O,0.0
CP(C)[C@@H]1CCC[C@@H]([C@@H](C#N)Nc2nnns2)NC[C@H]1B(O)O,21.6
CP(C)[C@@H]1CCC[C@H]([C@@H](C#N)Nc2nnns2)NC[C@@H]1B(O)O,37.1
CP(C)[C@@H]1CCC[C@@H]([C@H](C#N)Nc2nnns2)NC[C@H]1B(O)O,44.1

C9H11ClO (±2 kJ/mol)

isomer,relative enthalpy (kJ/mol)
OCc1cccc(CCCl)c1,0.0
COCc1ccc(CCl)cc1,45.6
C#CCC(=C)CO/C=C/CCl,312.7

C10H8N2O (±1 kJ/mol)

isomer,relative enthalpy (kJ/mol)
O/N=C/c1ccc2ncccc2c1,0.0
O/N=C\c1ccc2ncccc2c1,10.6

C11H11FOS (±1 kJ/mol)

isomer,relative enthalpy (kJ/mol)
CSCC(=O)/C=C/c1ccc(F)cc1,0.0
CSCC(=O)/C=C\c1ccc(F)cc1,19.7

C6H13NOS (±1.7 kJ/mol)

isomer,relative enthalpy (kJ/mol)
CC(=O)NC[C@@H](C)CS,0.0
CC(C)CC(=O)NCS,6.0
CCCC(=O)NCSC,18.3
CC(C)CSC(=O)CN,40.3
CC(C)CC(=S)OCN,70.4

C13H16O2 (±1 kJ/mol)

isomer,relative enthalpy (kJ/mol)
CC[C@@H]1C[C@@H](Cc2ccccc2)C(=O)O1,0.0
CC[C@@H]1C[C@H](Cc2ccccc2)C(=O)O1,0.0